# Vibrations, calculated (isolated molecules, harmonic)

## FC/C=C\C=C/OC(F)(F)F, C6H6F4O

Vibrational wavenumbers, cm⁻¹: 16, 36, 48, 87, 102, 187, 215, 272, 393, 436, 445, 506, 548, 614, 626, 655, 737, 760, 794, 902, 925, 986, 1011, 1013, 1055, 1103, 1169, 1214, 1256, 1268, 1277, 1293, 1324, 1379, 1418, 1479, 1514, 1668, 1724, 3059, 3121, 3174, 3194, 3212, 3235
Zero-point energy: 307.7 kJ/mol
Entropy at 298.15 K (vibrations below 60 cm^-1 counted as 60): 441.3 J/(mol K)
Rotational constants (GHz): 3.616, 0.333, 0.327

## FC/C=C\C=C\OC(F)(F)F, C6H6F4O

Vibrational wavenumbers, cm⁻¹: 15, 42, 65, 81, 124, 168, 203, 310, 329, 385, 443, 474, 514, 606, 625, 656, 705, 753, 837, 904, 931, 989, 1005, 1028, 1064, 1163, 1171, 1212, 1254, 1259, 1287, 1302, 1328, 1364, 1397, 1461, 1515, 1674, 1728, 3059, 3122, 3157, 3185, 3202, 3212
Zero-point energy: 306.9 kJ/mol
Entropy at 298.15 K (vibrations below 60 cm^-1 counted as 60): 443.3 J/(mol K)
Rotational constants (GHz): 3.425, 0.318, 0.310

## FC/C=C/C=C/Oc1ccccc1, C11H11FO

Vibrational wavenumbers, cm⁻¹: 28, 37, 73, 80, 118, 162, 213, 261, 279, 330, 365, 420, 458, 498, 530, 557, 621, 627, 704, 769, 817, 837, 840, 875, 912, 941, 982, 983, 1001, 1003, 1018, 1027, 1044, 1099, 1120, 1161, 1173, 1190, 1191, 1247, 1271, 1277, 1320, 1326, 1337, 1354, 1365, 1414, 1492, 1516, 1530, 1640, 1647, 1683, 1722, 3053, 3107, 3139, 3164, 3166, 3186, 3186, 3193, 3204, 3210, 3215
Zero-point energy: 504.3 kJ/mol
Entropy at 298.15 K (vibrations below 60 cm^-1 counted as 60): 462.7 J/(mol K)
Rotational constants (GHz): 3.168, 0.220, 0.209

## FC/C=C/C=C\Oc1ccccc1, C11H11FO

Vibrational wavenumbers, cm⁻¹: 25, 39, 54, 84, 132, 163, 192, 240, 283, 395, 411, 420, 482, 492, 524, 581, 622, 701, 707, 769, 778, 839, 851, 867, 914, 941, 978, 982, 1001, 1005, 1017, 1027, 1042, 1060, 1098, 1128, 1171, 1186, 1190, 1245, 1261, 1279, 1316, 1324, 1327, 1353, 1404, 1439, 1492, 1515, 1530, 1640, 1646, 1676, 1718, 3054, 3109, 3160, 3168, 3178, 3186, 3194, 3200, 3204, 3209, 3215
Zero-point energy: 505.0 kJ/mol
Entropy at 298.15 K (vibrations below 60 cm^-1 counted as 60): 461.8 J/(mol K)
Rotational constants (GHz): 2.616, 0.246, 0.235